## Geometry and vibrations, computed (isolated molecules, Å, at the energy minimum)

### C=CO[C@H](/C=C/c1ccc(C#N)cc1)CC#N, C14H12N2O

Vibrational wavenumbers, cm⁻¹: 21, 36, 44, 68, 94, 107, 120, 143, 148, 183, 231, 244, 288, 304, 365, 378, 406, 425, 464, 480, 532, 551, 559, 608, 636, 658, 708, 733, 759, 824, 848, 850, 861, 865, 884, 933, 976, 986, 989, 991, 1001, 1010, 1038, 1091, 1120, 1131, 1198, 1216, 1225, 1230, 1240, 1293, 1310, 1326, 1329, 1355, 1357, 1371, 1395, 1442, 1447, 1478, 1547, 1605, 1657, 1681, 1712, 2280, 2302, 3022, 3075, 3130, 3165, 3171, 3180, 3186, 3194, 3211, 3212, 3213, 3275
Zero-point energy: 590.5 kJ/mol
Entropy at 298.15 K (vibrations below 60 cm^-1 counted as 60): 540.3 J/(mol K)
Rotational constants (GHz): 0.847, 0.207, 0.174

29
C=CO[C@H](/C=C/c1ccc(C#N)cc1)CC#N C14H12N2O
C 3.2467 0.5087 1.3723
C 3.5042 0.1002 0.1315
O 2.8485 0.4382 -1.0140
C 1.8664 1.4526 -0.9254
C 0.5383 0.9607 -0.4280
C 0.2609 -0.3238 -0.1939
C -1.0263 -0.8484 0.2736
C -2.2052 -0.0933 0.2569
C -3.3942 -0.6254 0.7237
C -3.4271 -1.9341 1.2147
C -4.6580 -2.4877 1.6980
N -5.6512 -2.9362 2.0905
C -2.2643 -2.7033 1.2270
C -1.0793 -2.1593 0.7555
C 1.7573 2.0018 -2.3529
C 0.7784 3.0829 -2.4352
N -0.0041 3.9332 -2.4599
H 2.4266 1.1602 1.6285
H 3.8835 0.1544 2.1664
H 4.3104 -0.5812 -0.0965
H 2.2305 2.2511 -0.2707
H -0.2069 1.7335 -0.2782
H 1.0495 -1.0549 -0.3269
H -2.2001 0.9129 -0.1375
H -4.3011 -0.0392 0.7055
H -2.2954 -3.7155 1.6025
H -0.1765 -2.7549 0.7649
H 1.4591 1.1945 -3.0205
H 2.7297 2.3724 -2.6721

### O=C(O)CC[C@H](F)C(=O)O, C5H7FO4

Vibrational wavenumbers, cm⁻¹: 33, 51, 54, 123, 204, 269, 310, 324, 348, 486, 516, 556, 612, 632, 644, 662, 736, 798, 850, 912, 1011, 1055, 1076, 1120, 1177, 1209, 1240, 1267, 1324, 1344, 1360, 1399, 1406, 1442, 1466, 1494, 1811, 1844, 3060, 3073, 3112, 3124, 3130, 3758, 3772
Zero-point energy: 336.1 kJ/mol
Entropy at 298.15 K (vibrations below 60 cm^-1 counted as 60): 416.8 J/(mol K)
Rotational constants (GHz): 2.427, 0.770, 0.665

17
O=C(O)CC[C@H](F)C(=O)O C5H7FO4
O -1.5172 -1.8120 -0.3570
C -0.6909 -1.8401 0.5192
O -0.8149 -2.6139 1.6116
C 0.5869 -1.0497 0.5465
C 0.7606 -0.1705 -0.6820
C -0.2424 0.9667 -0.7846
F -0.0649 1.5822 -2.0281
C -0.0536 2.0093 0.3039
O -0.2484 1.7553 1.4598
O 0.3626 3.2120 -0.1049
H -1.6540 -3.0830 1.5225
H 0.6003 -0.4674 1.4667
H 1.4085 -1.7633 0.6141
H 0.6409 -0.7682 -1.5845
H 1.7667 0.2501 -0.6888
H -1.2632 0.5942 -0.7457
H 0.4230 3.1984 -1.0689

### N#CCC/C=C/Cc1ccccc1, C12H13N

Vibrational wavenumbers, cm⁻¹: 19, 30, 52, 63, 123, 176, 189, 235, 311, 337, 367, 383, 411, 476, 509, 561, 629, 646, 712, 754, 770, 812, 839, 861, 894, 933, 950, 963, 988, 1000, 1005, 1012, 1020, 1049, 1058, 1100, 1116, 1172, 1199, 1200, 1204, 1234, 1249, 1310, 1334, 1336, 1358, 1363, 1368, 1389, 1480, 1484, 1488, 1491, 1535, 1633, 1655, 1725, 2297, 3028, 3045, 3062, 3064, 3096, 3112, 3137, 3146, 3170, 3172, 3186, 3195, 3207
Zero-point energy: 571.1 kJ/mol
Entropy at 298.15 K (vibrations below 60 cm^-1 counted as 60): 466.5 J/(mol K)
Rotational constants (GHz): 1.397, 0.407, 0.386

26
N#CCC/C=C/Cc1ccccc1 C12H13N
N 3.6256 2.0700 0.4975
C 3.1486 1.8009 -0.5207
C 2.5200 1.4817 -1.8029
C 1.0413 1.8966 -1.8282
C 0.2320 1.1336 -0.8283
C -0.3536 1.6920 0.2299
C -1.1406 0.9604 1.2840
C -1.1960 -0.5277 1.0840
C -2.2142 -1.1085 0.3298
C -2.2386 -2.4809 0.1043
C -1.2403 -3.2916 0.6333
C -0.2202 -2.7221 1.3882
C -0.1995 -1.3494 1.6092
H 3.0757 1.9874 -2.5918
H 2.6139 0.4085 -1.9702
H 0.9632 2.9672 -1.6394
H 0.6687 1.7115 -2.8372
H 0.1597 0.0605 -0.9756
H -0.2628 2.7650 0.3714
H -2.1544 1.3682 1.3116
H -0.6984 1.1839 2.2580
H -2.9918 -0.4797 -0.0850
H -3.0366 -2.9159 -0.4809
H -1.2587 -4.3584 0.4613
H 0.5578 -3.3456 1.8060
H 0.5991 -0.9078 2.1917

### N#Cn1nc(Br)c(CC(F)(F)F)n1, C5H2BrF3N4

Vibrational wavenumbers, cm⁻¹: 32, 50, 67, 110, 131, 160, 213, 297, 321, 350, 358, 405, 461, 534, 540, 593, 632, 633, 655, 730, 823, 860, 940, 976, 1125, 1152, 1201, 1245, 1291, 1304, 1346, 1388, 1401, 1465, 1475, 1561, 2320, 3092, 3154
Zero-point energy: 211.7 kJ/mol
Entropy at 298.15 K (vibrations below 60 cm^-1 counted as 60): 458.8 J/(mol K)
Rotational constants (GHz): 0.641, 0.480, 0.294

15
N#Cn1nc(Br)c(CC(F)(F)F)n1 C5H2BrF3N4
N 2.9038 -2.0578 2.8586
C 2.3067 -1.3593 2.1562
N 1.6090 -0.5459 1.3346
N 1.6625 0.7918 1.4509
C 0.8624 1.1875 0.4819
Br 0.5554 2.9777 0.1316
C 0.3390 0.0654 -0.2068
C -0.6004 0.0091 -1.3577
C -2.0475 -0.0044 -0.9177
F -2.3244 -1.0681 -0.1641
F -2.8549 -0.0352 -1.9797
F -2.3551 1.0839 -0.2053
N 0.8322 -1.0254 0.3538
H -0.4645 0.8760 -2.0015
H -0.4243 -0.8952 -1.9348

### CS[C@H]1C[C@@H](N)OCC[C@@H]1S(C)(=O)=O, C8H17NO3S2

Vibrational wavenumbers, cm⁻¹: 12, 46, 59, 116, 132, 155, 165, 191, 202, 221, 241, 255, 268, 298, 317, 330, 343, 387, 408, 453, 486, 508, 535, 563, 593, 702, 744, 768, 798, 823, 862, 891, 933, 967, 973, 977, 981, 992, 998, 1056, 1063, 1094, 1148, 1160, 1167, 1180, 1189, 1208, 1249, 1263, 1294, 1312, 1339, 1354, 1356, 1362, 1369, 1391, 1393, 1407, 1434, 1445, 1451, 1460, 1470, 1475, 1487, 1496, 1508, 1673, 3006, 3034, 3035, 3040, 3046, 3055, 3060, 3062, 3106, 3112, 3114, 3134, 3147, 3169, 3180, 3499, 3585
Zero-point energy: 683.8 kJ/mol
Entropy at 298.15 K (vibrations below 60 cm^-1 counted as 60): 521.5 J/(mol K)
Rotational constants (GHz): 0.616, 0.514, 0.334

31
CS[C@H]1C[C@@H](N)OCC[C@@H]1S(C)(=O)=O C8H17NO3S2
C 2.0006 2.8457 -0.0901
S 0.2973 2.4457 -0.5126
C 0.2349 0.6849 -0.0525
C 0.3230 0.5026 1.4591
C 0.4937 -0.9472 1.9176
N 1.2079 -0.9674 3.1610
O -0.7607 -1.5975 2.0888
C -1.4234 -1.9190 0.8802
C -1.9910 -0.7051 0.1525
C -1.0306 0.1063 -0.7251
S -0.5792 -0.8931 -2.1581
C 0.0441 0.2721 -3.3287
O 0.5035 -1.7668 -1.7920
O -1.7882 -1.4528 -2.6928
H 2.1688 3.8672 -0.4226
H 2.6905 2.1847 -0.6117
H 2.1748 2.7935 0.9813
H 1.1156 0.2080 -0.4902
H 1.2001 1.0473 1.8055
H -0.5490 0.9342 1.9535
H 1.0741 -1.5094 1.1762
H 1.2699 -1.9200 3.4956
H 0.6874 -0.4467 3.8568
H -0.7617 -2.4947 0.2266
H -2.2517 -2.5603 1.1740
H -2.8038 -1.0394 -0.4921
H -2.4235 -0.0309 0.8933
H -1.6184 0.9183 -1.1634
H -0.7546 0.9461 -3.6235
H 0.3759 -0.3272 -4.1737
H 0.8738 0.8210 -2.8929